**Geometry, calculated (gas phase, Å, at the energy minimum)**

23
C6H14N2O
H 2.2324 0.2839 -1.0984
H -1.0571 1.2161 -2.5119
N -1.1980 -1.0641 1.6898
H 0.5245 1.8854 -2.0644
O 0.2523 0.9698 0.4301
C 1.6351 -0.5074 -1.5641
H -1.4254 1.5794 1.4683
H -1.4437 0.2942 -0.5165
H -1.0057 -2.0784 -0.1325
C 0.0081 0.9992 -2.4505
C -0.4924 -0.0623 2.4795
H 0.5285 -0.3760 2.7405
N 0.2167 -0.1776 -1.6193
H -1.0448 0.1262 3.4000
H 1.7924 -1.4330 -1.0172
H 1.9904 -0.6579 -2.5822
C -0.4130 -0.0372 -0.3436
C -0.4124 1.2068 1.6590
H 0.1588 1.9747 2.1770
H -1.2972 -1.9189 2.2190
H 0.5480 -1.6860 0.6416
H 0.3748 0.7932 -3.4547
C -0.4721 -1.3301 0.4506

Structure: CN(C)[C@H]1CNCCO1

23
C6H13BrN2O
H 2.1491 -1.4428 -1.9878
C 0.2971 1.0481 0.3435
H 2.2243 0.1994 -1.3311
H 0.1298 0.8846 -2.5374
N -0.3013 -0.1939 -0.1119
H -2.2964 -0.3516 1.6530
C 1.7838 -0.7969 -1.1920
H 0.2480 -0.7043 -3.3079
H 0.5754 -1.3672 1.4327
C -0.1626 -0.1712 -2.4518
H -1.2461 -0.2368 -2.4693
H 2.1261 -1.2043 -0.2424
C -0.4048 -1.1254 0.9937
H 0.3666 1.7578 -0.4784
H -1.3369 -1.1195 2.9429
O -0.7735 0.7574 2.4861
Br -2.2427 2.3516 0.7057
N 0.3278 -0.7991 -1.2391
H -0.0754 2.5210 1.8871
H 1.3014 0.8972 0.7704
C -0.5421 1.6410 1.4594
C -1.2911 -0.5017 2.0506
H -0.8566 -2.0435 0.6239

Structure: CN(C)N1CCO[C@H](Br)C1

26
C7H13F3N2O
C -0.5201 -1.0148 2.5413
H 1.5483 2.3531 0.0623
H -0.1228 -1.9391 2.0986
N -1.1219 -0.1276 1.5648
C 1.8361 -0.7896 -2.3351
C 0.2281 -0.5515 -0.4190
F 2.8814 -0.2631 -2.9683
H -1.3487 1.6041 -0.5230
H 0.2859 -0.4904 3.0462
C -0.4786 1.6554 0.1477
H 0.4567 3.1542 -1.0934
H -2.6535 -0.1056 0.1334
F 0.8591 -0.9508 -3.2282
H -1.2803 -1.2929 3.2696
N -0.1131 0.3522 0.6754
H -3.0364 -0.9112 1.6521
C 0.7042 2.2082 -0.6193
H -2.0182 -1.7340 0.4601
H -0.7218 2.3036 0.9873
H 2.2683 0.1242 -0.4791
F 2.1946 -2.0095 -1.9068
O 1.0885 1.3296 -1.6690
C 1.4086 0.0618 -1.1564
C -2.2580 -0.7604 0.9073
H 0.5091 -1.5236 -0.0162
H -0.5958 -0.6825 -1.1322

Structure: CN(C)N1CCO[C@H](C(F)(F)F)C1

24
C6H14N2O2
H -3.0914 -1.2937 -0.6861
C 2.3015 0.0879 -0.6641
C -2.2979 -0.5528 -0.7691
H 1.2083 2.8088 0.7525
N -1.1360 -1.0416 -0.0525
H 0.8643 2.3129 -0.9135
O 2.0803 0.3311 -2.0223
H 3.2948 -0.3410 -0.5654
H 1.1877 -1.7594 -0.6984
H -0.9773 1.5695 0.5035
H 0.1552 0.7973 1.6387
H -2.0407 -0.4221 -1.8166
C 1.2287 -0.8428 -0.1150
N -0.0407 -0.1479 -0.2584
H -0.5527 -1.6018 1.8805
H 1.4641 -1.0840 0.9302
H -2.6813 0.3985 -0.3741
C -0.0232 1.0482 0.5846
H -1.8822 -0.4208 1.8602
O 2.3404 1.2787 0.0964
C -1.4490 -1.2898 1.3483
C 1.0928 1.9521 0.0926
H 1.1235 0.3171 -2.1444
H -2.1691 -2.1042 1.3925

Structure: CN(C)N1CCO[C@H](O)C1